**Reaction energies (calculated, isolated molecules, 298.15 K, ±0.02 to 0.04 eV)**

reaction: type, reaction enthalpy (eV)
- CC(C)(Br)CF + Cl = CC(C)(Cl)CF + Br: exchange of bromine for chlorine, 0.072
- CC(C)(Br)CF + C = CC(C)(C)Br + CF: exchange of groups with methane, 0.225
- CC(C)(Br)CF + ClCl = CC(C)(Br)C(F)Cl + Cl: chlorination of a saturated carbon, -1.258
- CC(C)(Br)CF + ClCl = CC(Br)(CF)CCl + Cl: chlorination of a saturated carbon, -1.148
- CCc1cccc(Cl)c1F + O[N+](=O)[O-] = CCc1ccc([N+](=O)[O-])c(Cl)c1F + O: nitration of the aromatic ring with nitric acid, -0.987
- CCc1cccc(Cl)c1F + ClCl = CC(Cl)c1cccc(Cl)c1F + Cl: chlorination of a saturated carbon, -1.248
- CCc1cccc(Cl)c1F + ClCl = Fc1c(Cl)cccc1CCCl + Cl: chlorination of a saturated carbon, -1.233
- CCc1cccc(Cl)c1F + C = CC + Cc1cccc(Cl)c1F: exchange of groups with methane, 0.107
- N=C(CC(=O)O)OCc1ccc(C(F)(F)F)cc1 + ClCl = N=C(OCc1ccc(C(F)(F)F)cc1)C(Cl)C(=O)O + Cl: chlorination of a saturated carbon, -0.981
- N=C(CC(=O)O)OCc1ccc(C(F)(F)F)cc1 + CN = CNC(=O)CC(=N)OCc1ccc(C(F)(F)F)cc1 + O: condensation of the acid with methylamine, -0.305
- N=C(CC(=O)O)OCc1ccc(C(F)(F)F)cc1 + ClCl = N=C(CC(=O)O)OCc1ccc(C(F)(F)F)cc1Cl + Cl: chlorination of the aromatic ring, -1.240
- N=C(CC(=O)O)OCc1ccc(C(F)(F)F)cc1 = CC(=N)OCc1ccc(C(F)(F)F)cc1 + O=C=O: loss of carbon dioxide, -0.381
- OCN1CCC(Cl)C1O + ClCl = OCN1CC(Cl)C(Cl)C1O + Cl: chlorination of a saturated carbon, -1.229
- OCN1CCC(Cl)C1O + ClCl = OCN1CCC(Cl)(Cl)C1O + Cl: chlorination of a saturated carbon, -1.170
- OCN1CCC(Cl)C1O = OCN1CC=CC1O + Cl: loss of hydrogen chloride, 0.660
- OCN1CCC(Cl)C1O = O=C1C(Cl)CCN1CO + [H][H]: loss of hydrogen from the alcohol, 0.120
- CCCS(=O)(=O)NCSC + ClCl = CCCS(=O)(=O)NCSCCl + Cl: chlorination of a saturated carbon, -1.161
- CCCS(=O)(=O)NCSC + OO = CCCS(=O)(=O)NCS(C)=O + O: oxidation of the sulfur atom with hydrogen peroxide, -2.321
- CCCS(=O)(=O)NCSC + C = CCC + CSCNS(C)(=O)=O: exchange of groups with methane, 0.123
- CCCS(=O)(=O)NCSC + C = CC + CCS(=O)(=O)NCSC: exchange of groups with methane, 0.073
- CS(=O)(=O)CCC(=O)O + C = CCCS(C)(=O)=O + O=CO: exchange of groups with methane, 0.406
- CS(=O)(=O)CCC(=O)O + CO = COC(=O)CCS(C)(=O)=O + O: esterification with methanol, -0.229
- CS(=O)(=O)CCC(=O)O + CN = CNC(=O)CCS(C)(=O)=O + O: condensation of the acid with methylamine, -0.360
- CS(=O)(=O)CCC(=O)O + ClCl = O=C(O)CCS(=O)(=O)CCl + Cl: chlorination of a saturated carbon, -0.972